**Isomers (calculated, gas phase, 298.15 K)**

C9H14N6O (±1.1 kJ/mol):

{"isomer": "O=C(Cc1ncn[nH]1)[C@H]1NN[C@@H]2NCC[C@H]21", "enthalpy_above_the_lowest_of_these_kj_per_mol": 74}
{"isomer": "O=C(Cc1ncn[nH]1)[C@H]1NN[C@H]2NCC[C@@H]21", "enthalpy_above_the_lowest_of_these_kj_per_mol": 62}
{"isomer": "O=C(Cc1ncn[nH]1)[C@H]1NN[C@H]2NCC[C@H]21", "enthalpy_above_the_lowest_of_these_kj_per_mol": 7}
{"isomer": "O=C(Cc1ncn[nH]1)[C@H]1NN[C@@H]2NCC[C@@H]21", "enthalpy_above_the_lowest_of_these_kj_per_mol": 0}

C8H8FNO3S (±3 kJ/mol):

{"isomer": "O=CCNS(=O)(=O)c1cccc(F)c1", "enthalpy_above_the_lowest_of_these_kj_per_mol": 60}
{"isomer": "O=Cc1cccc(S(=O)(=O)NCF)c1", "enthalpy_above_the_lowest_of_these_kj_per_mol": 34}
{"isomer": "C[S@](=O)N(C(=O)O)c1ccc(F)cc1", "enthalpy_above_the_lowest_of_these_kj_per_mol": 0}

C21H35NO (±1.4 kJ/mol):

{"isomer": "C[C@]12CCC[C@@]13CNCC[C@H]3[C@@H](CC(=O)C1CCCCC1)CC2", "enthalpy_above_the_lowest_of_these_kj_per_mol": 56}
{"isomer": "C[C@]12CCC[C@@]13CNCC[C@H]3[C@H](CC(=O)C1CCCCC1)CC2", "enthalpy_above_the_lowest_of_these_kj_per_mol": 36}
{"isomer": "C[C@]12CCC[C@]13CNCC[C@H]3[C@@H](CC(=O)C1CCCCC1)CC2", "enthalpy_above_the_lowest_of_these_kj_per_mol": 1}
{"isomer": "C[C@]12CCC[C@]13CNCC[C@@H]3[C@H](CC(=O)C1CCCCC1)CC2", "enthalpy_above_the_lowest_of_these_kj_per_mol": 0}

C8H10F3NO4 (±3 kJ/mol):

{"isomer": "C=C[C@H](NC(C)=O)OC(=O)COC(F)(F)F", "enthalpy_above_the_lowest_of_these_kj_per_mol": 73}
{"isomer": "C=C[C@H](OC(=O)CNC(C)=O)OC(F)(F)F", "enthalpy_above_the_lowest_of_these_kj_per_mol": 59}
{"isomer": "O=C(O)CC(=O)N[C@]1(C(F)(F)F)CC[C@H]1O", "enthalpy_above_the_lowest_of_these_kj_per_mol": 20}
{"isomer": "CC(=O)OCNC(=O)[C@H](C=O)CC(F)(F)F", "enthalpy_above_the_lowest_of_these_kj_per_mol": 0}